**Bonds broken and formed (computed, isolated molecules, 298.15 K, bond dissociation enthalpies in kJ/mol, from a machine-learned potential, ±3 kJ/mol)**

CC(c1ccsc1)n1cc(C(F)(F)S(=O)(=O)C2CCCCN2)nn1 + chlorine, ClCl -> hydrogen chloride, Cl + O=S(=O)(C1CCCCN1)C(F)(F)c1cn(C(CCl)c2ccsc2)nn1
Broken: H-C in CC(c1ccsc1)n1cc(C(F)(F)S(=O)(=O)C2CCCCN2)nn1 431.7, Cl-Cl in chlorine, ClCl 242.0
Formed: H-Cl in hydrogen chloride, Cl 431.1, C-Cl in O=S(=O)(C1CCCCN1)C(F)(F)c1cn(C(CCl)c2ccsc2)nn1 348.9
ΔH = 673.7 - 780.0 = -106.3 kJ/mol

CC(c1cnccn1)c1cnon1 + chlorine, ClCl -> hydrogen chloride, Cl + CC(c1cnon1)c1nccnc1Cl
Broken: H-C in CC(c1cnccn1)c1cnon1 450.5, Cl-Cl in chlorine, ClCl 242.0
Formed: H-Cl in hydrogen chloride, Cl 431.1, C-Cl in CC(c1cnon1)c1nccnc1Cl 383.4
ΔH = 692.5 - 814.5 = -122.0 kJ/mol